Bond strengths, calculated (gas phase, 298.15 K, from a machine-learned potential, ±2 kJ/mol)

**CCc1coc(C(C)(C)C)n1**

bond  radicals formed                 bond dissociation enthalpy (kJ/mol)
C-C   CCc1coc([C](C)C)n1 + [CH3]      312.5
C-C   [CH3] + [CH2]c1coc(C(C)(C)C)n1  328.9
C-H   C[CH]c1coc(C(C)(C)C)n1 + [H]    368.6
C-H   [CH2]Cc1coc(C(C)(C)C)n1 + [H]   427.0
C-H   [CH2]C(C)(C)c1nc(CC)co1 + [H]   430.9
C-C   CCc1co[c]n1 + C[C](C)C          458.4
C-C   [CH2]C + CC(C)(C)c1n[c]co1      461.4
C-H   CCc1[c]oc(C(C)(C)C)n1 + [H]     505.6

**Cc1nccc(N)n1**

bond  radicals formed         bond dissociation enthalpy (kJ/mol)
C-H   [CH2]c1nccc(N)n1 + [H]  388.4
N-H   Cc1nccc([NH])n1 + [H]   417.9
C-C   [CH3] + Nc1ccn[c]n1     426.8
C-N   Cc1n[c]ccn1 + [NH2]     446.7
C-H   Cc1n[c]cc(N)n1 + [H]    447.0
C-H   Cc1nc[c]c(N)n1 + [H]    478.5

**CC(=O)NCS(=O)(=O)NCC#N**

bond  radicals formed                   bond dissociation enthalpy (kJ/mol)
C-S   [CH2]NC(C)=O + N#CCN[S](=O)=O     297.1
N-S   CC(=O)NC[S](=O)=O + N#CC[NH]      314.5
C-N   CC(=O)NCS([NH])(=O)=O + [CH2]C#N  334.0
C-H   CC(=O)NCS(=O)(=O)N[CH]C#N + [H]   372.1
C-C   [CH3] + N#CCNS(=O)(=O)CN[C]=O     386.7
C-H   CC(=O)N[CH]S(=O)(=O)NCC#N + [H]   403.1
C-N   CC([NH])=O + [CH2]S(=O)(=O)NCC#N  415.7
C-H   [CH2]C(=O)NCS(=O)(=O)NCC#N + [H]  416.2
C-N   C[C]=O + N#CCNS(=O)(=O)C[NH]      418.2
N-H   CC(=O)NCS(=O)(=O)[N]CC#N + [H]    450.5
N-H   CC(=O)[N]CS(=O)(=O)NCC#N + [H]    464.0
C-C   [CH2]NS(=O)(=O)CNC(C)=O + [C]#N   470.5

**CC(=O)c1ccc(CN)cn1**

bond  radicals formed                bond dissociation enthalpy (kJ/mol)
C-N   [CH2]c1ccc(C(C)=O)nc1 + [NH2]  302.1
C-H   CC(=O)c1ccc([CH]N)cn1 + [H]    324.0
C-C   [CH3] + NCc1ccc([C]=O)nc1      367.7
C-C   C[C]=O + NCc1cc[c]nc1          392.5
C-H   [CH2]C(=O)c1ccc(CN)cn1 + [H]   398.1
C-C   CC(=O)c1cc[c]cn1 + [CH2]N      402.1
N-H   CC(=O)c1ccc(C[NH])cn1 + [H]    417.6
C-H   CC(=O)c1ccc(CN)[c]n1 + [H]     446.3
C-H   CC(=O)c1c[c]c(CN)cn1 + [H]     467.5
C-H   CC(=O)c1[c]cc(CN)cn1 + [H]     477.8

**CCCC=CCC(N)=O**

bond  radicals formed           bond dissociation enthalpy (kJ/mol)
C-C   [CH2]C=CCCC + N[C]=O      306.3
C-C   [CH2]C + [CH2]C=CCC(N)=O  311.2
C-H   CCCC=C[CH]C(N)=O + [H]    343.7
C-H   CC[CH]C=CCC(N)=O + [H]    358.1
C-C   [CH3] + [CH2]CC=CCC(N)=O  376.3
C-C   [CH]=CCCC + [CH2]C(N)=O   411.3
C-N   CCCC=CC[C]=O + [NH2]      414.8
C-H   C[CH]CC=CCC(N)=O + [H]    415.7
C-H   [CH2]CCC=CCC(N)=O + [H]   421.3
C-C   [CH2]CC + [CH]=CCC(N)=O   426.2
C-H   CCC[C]=CCC(N)=O + [H]     453.4
C-H   CCCC=[C]CC(N)=O + [H]     454.2
N-H   CCCC=CCC([NH])=O + [H]    473.3

**C#CCC=CC=Cc1ccc(OC)cc1**

bond  radicals formed                   bond dissociation enthalpy (kJ/mol)
C-O   C#CCC=CC=Cc1ccc([O])cc1 + [CH3]   250.2
C-H   C#C[CH]C=CC=Cc1ccc(OC)cc1 + [H]   303.4
C-C   C#C[CH2] + [CH]=CC=Cc1ccc(OC)cc1  381.9
C-H   C#CCC=CC=Cc1ccc(O[CH2])cc1 + [H]  408.7
C-H   C#CCC=[C]C=Cc1ccc(OC)cc1 + [H]    413.0
C-O   C#CCC=CC=Cc1cc[c]cc1 + C[O]       427.4
C-C   [C]#C + [CH2]C=CC=Cc1ccc(OC)cc1   428.2
C-H   C#CCC=C[C]=Cc1ccc(OC)cc1 + [H]    428.6
C-H   C#CCC=CC=[C]c1ccc(OC)cc1 + [H]    442.0
C-H   C#CC[C]=CC=Cc1ccc(OC)cc1 + [H]    461.6
C-H   C#CCC=CC=Cc1c[c]c(OC)cc1 + [H]    471.0
C-H   C#CCC=CC=Cc1[c]cc(OC)cc1 + [H]    471.7
C-C   [CH]=CCC#C + [CH]=Cc1ccc(OC)cc1   495.0
C-C   [CH]=CC=CCC#C + COc1cc[c]cc1      499.0
C-H   [C]#CCC=CC=Cc1ccc(OC)cc1 + [H]    557.8

**COC(=O)c1cccc(N(C)C)c1C1CC1**

bond  radicals formed                        bond dissociation enthalpy (kJ/mol)
C-N   C[N]c1cccc(C(=O)OC)c1C1CC1 + [CH3]     291.9
C-O   [CH3] + CN(C)c1cccc(C([O])=O)c1C1CC1   358.5
C-H   [CH2]N(C)c1cccc(C(=O)OC)c1C1CC1 + [H]  379.2
C-N   COC(=O)c1ccc[c]c1C1CC1 + C[N]C         382.1
C-H   COC(=O)c1cccc(N(C)C)c1[C]1CC1 + [H]    400.6
C-O   C[O] + CN(C)c1cccc([C]=O)c1C1CC1       412.2
C-H   [CH2]OC(=O)c1cccc(N(C)C)c1C1CC1 + [H]  414.1
C-C   CO[C]=O + CN(C)c1ccc[c]c1C1CC1         428.9
C-C   COC(=O)c1[c]c(N(C)C)ccc1 + [CH]1CC1    444.6
C-H   COC(=O)c1cccc(N(C)C)c1C1[CH]C1 + [H]   453.0
C-H   COC(=O)c1cc[c]c(N(C)C)c1C1CC1 + [H]    466.0
C-H   COC(=O)c1c[c]cc(N(C)C)c1C1CC1 + [H]    470.5
C-H   COC(=O)c1[c]ccc(N(C)C)c1C1CC1 + [H]    476.6

**NCC1CCC=CC1C(F)F**

bond  radicals formed              bond dissociation enthalpy (kJ/mol)
C-C   NCC1[CH]C=CCC1 + F[CH]F      330.3
C-C   [CH2]N + FC(F)C1[CH]CCC=C1   336.4
C-H   NCC1CCC=C[C]1C(F)F + [H]     349.1
C-H   NCC1C[CH]C=CC1C(F)F + [H]    351.3
C-N   [NH2] + [CH2]C1CCC=CC1C(F)F  356.5
C-H   N[CH]C1CCC=CC1C(F)F + [H]    381.3
C-H   NC[C]1CCC=CC1C(F)F + [H]     404.6
C-H   NCC1[CH]CC=CC1C(F)F + [H]    414.0
N-H   [NH]CC1CCC=CC1C(F)F + [H]    415.4
C-H   NCC1CCC=CC1[C](F)F + [H]     421.3
C-H   NCC1CC[C]=CC1C(F)F + [H]     457.7
C-H   NCC1CCC=[C]C1C(F)F + [H]     461.3
C-F   NCC1CCC=CC1[CH]F + [F]       506.2